Binding of pairs of molecules, calculated (isolated molecules, best geometry found, against the relaxed molecules far apart, machine-learned potential, ±0.1 kcal/mol)

{"pair": "C[Si](C)(C)CF with CN(C)C", "binding_energy_kcal_per_mol": 4.2}
{"pair": "ClCCCl with CNC", "binding_energy_kcal_per_mol": 4.7}
{"pair": "NC(=O)CP with C1CCOC1", "binding_energy_kcal_per_mol": 9.6}
{"pair": "ClCCSCBr with CC", "binding_energy_kcal_per_mol": 2.1}